Conformers (calculated, isolated molecules, atoms numbered as in the SMILES, hydrogens last, from a machine-learned potential, ±0.4 kJ/mol):

C=C(/C=C\SC)COC:

conformer: shape | relative energy (kJ/mol)
1: C1-C2-C3-C4 32°; C3-C4-S5-C6 161°; C1-C2-C7-O8 -129°; C2-C7-O8-C9 64° | 0.0
2: C1-C2-C3-C4 180°; C3-C4-S5-C6 178°; C1-C2-C7-O8 0°; C2-C7-O8-C9 -180° | 2.3
3: C1-C2-C3-C4 -29°; C3-C4-S5-C6 -163°; C1-C2-C7-O8 -125°; C2-C7-O8-C9 -176° | 4.7
4: C1-C2-C3-C4 175°; C3-C4-S5-C6 -178°; C1-C2-C7-O8 8°; C2-C7-O8-C9 83° | 5.4

CC(=O)c1ccc(S(C)(=O)=O)nc1:

1: C1-C2-C4-C5 -180°; C6-C7-S8-C9 136° | 0.0
2: C1-C2-C4-C5 -4°; C6-C7-S8-C9 -138° | 1.7

CCCNC(=O)c1cccc(C(=O)O)c1:

1: C1-C2-C3-N4 179°; C2-C3-N4-C5 -79°; C3-N4-C5-O6 -3°; N4-C5-C7-C8 -161°; C10-C11-C12-O13 -180° | 0.0
2: C1-C2-C3-N4 -62°; C2-C3-N4-C5 -78°; C3-N4-C5-O6 -3°; N4-C5-C7-C8 -160°; C10-C11-C12-O13 180° | 0.3
3: C1-C2-C3-N4 63°; C2-C3-N4-C5 85°; C3-N4-C5-O6 2°; N4-C5-C7-C8 -159°; C10-C11-C12-O13 -179° | 0.4
4: C1-C2-C3-N4 180°; C2-C3-N4-C5 -79°; C3-N4-C5-O6 -5°; N4-C5-C7-C8 -158°; C10-C11-C12-O13 0° | 1.2
5: C1-C2-C3-N4 -178°; C2-C3-N4-C5 85°; C3-N4-C5-O6 2°; N4-C5-C7-C8 -157°; C10-C11-C12-O13 0° | 1.8

CC(=O)O[C@H](NC(=O)c1ccccc1)[N+](=O)[O-]:

1: C1-C2-O4-C5 176°; C2-O4-C5-N6 61°; O4-C5-N6-C7 134°; C5-N6-C7-O8 -7°; N6-C7-C9-C10 19° | 0.0
2: C1-C2-O4-C5 -178°; C2-O4-C5-N6 -172°; O4-C5-N6-C7 109°; C5-N6-C7-O8 4°; N6-C7-C9-C10 -23° | 6.6
3: C1-C2-O4-C5 -177°; C2-O4-C5-N6 -172°; O4-C5-N6-C7 112°; C5-N6-C7-O8 2°; N6-C7-C9-C10 -25° | 6.6
4: C1-C2-O4-C5 -175°; C2-O4-C5-N6 -170°; O4-C5-N6-C7 131°; C5-N6-C7-O8 -2°; N6-C7-C9-C10 25° | 8.4
5: C1-C2-O4-C5 -171°; C2-O4-C5-N6 -154°; O4-C5-N6-C7 -69°; C5-N6-C7-O8 6°; N6-C7-C9-C10 -23° | 12.0

CN(C)/C(=C/Cc1ccccc1)C1CC1:

1: C1-N2-C4-C5 -6°; C4-C5-C6-C7 -131°; C5-C6-C7-C8 -107°; N2-C4-C13-C14 -29° | 0.0
2: C1-N2-C4-C5 3°; C4-C5-C6-C7 -66°; C5-C6-C7-C8 139°; N2-C4-C13-C14 108° | 0.1
3: C1-N2-C4-C5 -2°; C4-C5-C6-C7 122°; C5-C6-C7-C8 -74°; N2-C4-C13-C14 -42° | 0.2
4: C1-N2-C4-C5 -128°; C4-C5-C6-C7 -93°; C5-C6-C7-C8 -72°; N2-C4-C13-C14 109° | 1.4
5: C1-N2-C4-C5 140°; C4-C5-C6-C7 108°; C5-C6-C7-C8 168°; N2-C4-C13-C14 154° | 5.7

CN(C)/C(=C\Cc1ccccc1)C1CC1:

1: C1-N2-C4-C5 76°; C4-C5-C6-C7 130°; C5-C6-C7-C8 -69°; N2-C4-C13-C14 -161° | 0.0
2: C1-N2-C4-C5 -153°; C4-C5-C6-C7 130°; C5-C6-C7-C8 -74°; N2-C4-C13-C14 -162° | 0.2
3: C1-N2-C4-C5 -155°; C4-C5-C6-C7 -112°; C5-C6-C7-C8 10°; N2-C4-C13-C14 -162° | 1.2
4: C1-N2-C4-C5 -149°; C4-C5-C6-C7 123°; C5-C6-C7-C8 -74°; N2-C4-C13-C14 80° | 3.5